A distorted molecule, calculated positions (Å) and forces (eV/Å, ±0.009). Atoms in the order of the SMILES, hydrogens last

Cl[C@@H]1O[C@H]1C1CCC1:

Energy above the relaxed shape: 0.37 eV

atom x y z Fx Fy Fz
Cl1 3.95 -0.36 0.67 -0.01 0.00 0.00
C2 2.31 0.20 0.37 0.02 0.02 -0.01
O3 1.46 0.27 1.48 0.00 -0.01 0.01
C4 1.18 -0.72 0.46 -0.02 0.02 -0.02
C5 -0.08 -0.54 -0.32 0.00 0.07 0.03
C6 -0.49 0.88 -0.77 0.01 0.01 -0.06
C7 -1.95 0.51 -0.45 0.06 0.04 0.03
C8 -1.41 -0.63 0.46 2.98 5.39 0.05
H9 2.30 1.05 -0.30 0.00 -0.01 0.01
H10 1.42 -1.73 0.79 0.00 -0.01 0.00
H11 -0.08 -1.23 -1.16 -0.01 -0.01 0.01
H12 -0.11 1.63 -0.07 0.00 -0.01 0.00
H13 -0.25 1.18 -1.79 0.01 0.01 0.01
H14 -2.58 1.27 0.01 0.00 0.01 -0.01
H15 -2.46 0.11 -1.32 -0.01 -0.01 0.00
H16 -1.88 -1.46 0.46 -3.10 -5.62 -0.05
H17 -1.28 -0.28 1.48 0.05 0.10 0.00

Bond to hydrogen, length, relaxed length, force on H away from its neighbour:
C2–H9 1.08 1.08 -0.01
C4–H10 1.09 1.09 0.01
C5–H11 1.09 1.09 0.00
C6–H12 1.09 1.09 -0.01
C6–H13 1.09 1.09 0.00
C7–H14 1.09 1.09 0.00
C7–H15 1.08 1.08 0.01
C8–H16 0.95 1.09 6.42
C8–H17 1.09 1.09 0.04